## Bond dissociation enthalpy by substituent, calculated (isolated molecules, 298.15 K, ±0.02 eV)

substituent: molecule; product; bond dissociation enthalpy (eV)
- isopropyl: CC(C)CNS(=O)(=O)CCO; CC(C)C[N]S(=O)(=O)CCO + [H]; 4.343
- trifluoromethyl: O=S(=O)(CCO)NCC(F)(F)F; O=S(=O)(CCO)[N]CC(F)(F)F + [H]; 4.433
- dimethylamino: CN(C)CNS(=O)(=O)CCO; CN(C)C[N]S(=O)(=O)CCO + [H]; 4.489
- chloro: O=S(=O)(CCO)NCCl; O=S(=O)(CCO)[N]CCl + [H]; 4.526
- methoxy: COCNS(=O)(=O)CCO; COC[N]S(=O)(=O)CCO + [H]; 4.529
- acetamido: CC(=O)NCNS(=O)(=O)CCO; CC(=O)NC[N]S(=O)(=O)CCO + [H]; 4.562
- carboxy: O=C(O)CNS(=O)(=O)CCO; O=C(O)C[N]S(=O)(=O)CCO + [H]; 4.630
- acetoxy: CC(=O)OCNS(=O)(=O)CCO; CC(=O)OC[N]S(=O)(=O)CCO + [H]; 4.708